Conformers, computed (isolated molecules, atoms numbered as in the SMILES, hydrogens last, machine-learned potential, ±0.4 kJ/mol):

CO/C(CC(C)(C)C)=N/CC(C)=O:

{"conformer": "1", "shape": "C1-O2-C3-C4 179°; O2-C3-C4-C5 -85°; C3-C4-C5-C6 -179°; C3-N9-C10-C11 -122°; N9-C10-C11-C12 -23°", "relative_energy_kj_per_mol": 0.0}
{"conformer": "2", "shape": "C1-O2-C3-C4 -179°; O2-C3-C4-C5 -80°; C3-C4-C5-C6 180°; C3-N9-C10-C11 78°; N9-C10-C11-C12 160°", "relative_energy_kj_per_mol": 2.6}
{"conformer": "3", "shape": "C1-O2-C3-C4 -179°; O2-C3-C4-C5 80°; C3-C4-C5-C6 60°; C3-N9-C10-C11 -179°; N9-C10-C11-C12 21°", "relative_energy_kj_per_mol": 3.1}
{"conformer": "4", "shape": "C1-O2-C3-C4 -180°; O2-C3-C4-C5 61°; C3-C4-C5-C6 162°; C3-N9-C10-C11 82°; N9-C10-C11-C12 57°", "relative_energy_kj_per_mol": 4.5}

CO/C(CC(C)(C)C)=N\CC(C)=O:

{"conformer": "1", "shape": "C1-O2-C3-C4 -19°; O2-C3-C4-C5 -94°; C3-C4-C5-C6 178°; C3-N9-C10-C11 77°; N9-C10-C11-C12 168°", "relative_energy_kj_per_mol": 0.0}
{"conformer": "2", "shape": "C1-O2-C3-C4 -18°; O2-C3-C4-C5 -95°; C3-C4-C5-C6 57°; C3-N9-C10-C11 74°; N9-C10-C11-C12 178°", "relative_energy_kj_per_mol": 0.1}
{"conformer": "3", "shape": "C1-O2-C3-C4 -45°; O2-C3-C4-C5 -77°; C3-C4-C5-C6 -55°; C3-N9-C10-C11 -69°; N9-C10-C11-C12 -170°", "relative_energy_kj_per_mol": 0.5}
{"conformer": "4", "shape": "C1-O2-C3-C4 0°; O2-C3-C4-C5 -178°; C3-C4-C5-C6 180°; C3-N9-C10-C11 -178°; N9-C10-C11-C12 20°", "relative_energy_kj_per_mol": 2.6}
{"conformer": "5", "shape": "C1-O2-C3-C4 -19°; O2-C3-C4-C5 -95°; C3-C4-C5-C6 -65°; C3-N9-C10-C11 -180°; N9-C10-C11-C12 -24°", "relative_energy_kj_per_mol": 2.9}

CO/C(CC(C)(C)C)=N/CC(C)C:

{"conformer": "1", "shape": "C1-O2-C3-C4 -180°; O2-C3-C4-C5 80°; C3-C4-C5-C6 60°; C3-N9-C10-C11 156°; N9-C10-C11-C12 173°", "relative_energy_kj_per_mol": 0.0}
{"conformer": "2", "shape": "C1-O2-C3-C4 179°; O2-C3-C4-C5 -84°; C3-C4-C5-C6 59°; C3-N9-C10-C11 -134°; N9-C10-C11-C12 176°", "relative_energy_kj_per_mol": 0.1}
{"conformer": "3", "shape": "C1-O2-C3-C4 179°; O2-C3-C4-C5 -79°; C3-C4-C5-C6 179°; C3-N9-C10-C11 -165°; N9-C10-C11-C12 62°", "relative_energy_kj_per_mol": 0.5}
{"conformer": "4", "shape": "C1-O2-C3-C4 -180°; O2-C3-C4-C5 -79°; C3-C4-C5-C6 63°; C3-N9-C10-C11 179°; N9-C10-C11-C12 175°", "relative_energy_kj_per_mol": 1.2}
{"conformer": "5", "shape": "C1-O2-C3-C4 180°; O2-C3-C4-C5 -77°; C3-C4-C5-C6 67°; C3-N9-C10-C11 -163°; N9-C10-C11-C12 -61°", "relative_energy_kj_per_mol": 1.8}

CO/C(CC(C)(C)C)=N\CC(F)F:

{"conformer": "1", "shape": "C1-O2-C3-C4 -16°; O2-C3-C4-C5 -96°; C3-C4-C5-C6 58°; C3-N9-C10-C11 171°; N9-C10-C11-F12 173°", "relative_energy_kj_per_mol": 0.0}
{"conformer": "2", "shape": "C1-O2-C3-C4 14°; O2-C3-C4-C5 98°; C3-C4-C5-C6 67°; C3-N9-C10-C11 -168°; N9-C10-C11-F12 -172°", "relative_energy_kj_per_mol": 0.0}
{"conformer": "3", "shape": "C1-O2-C3-C4 -28°; O2-C3-C4-C5 -87°; C3-C4-C5-C6 -176°; C3-N9-C10-C11 -160°; N9-C10-C11-F12 70°", "relative_energy_kj_per_mol": 0.6}
{"conformer": "4", "shape": "C1-O2-C3-C4 25°; O2-C3-C4-C5 92°; C3-C4-C5-C6 64°; C3-N9-C10-C11 -109°; N9-C10-C11-F12 67°", "relative_energy_kj_per_mol": 1.8}
{"conformer": "5", "shape": "C1-O2-C3-C4 -35°; O2-C3-C4-C5 -84°; C3-C4-C5-C6 63°; C3-N9-C10-C11 -107°; N9-C10-C11-F12 69°", "relative_energy_kj_per_mol": 2.8}

CO/C(CC(C)(C)C)=N/CCCl:

{"conformer": "1", "shape": "C1-O2-C3-C4 180°; O2-C3-C4-C5 -86°; C3-C4-C5-C6 -65°; C3-N9-C10-C11 115°; N9-C10-C11-Cl12 -70°", "relative_energy_kj_per_mol": 0.0}
{"conformer": "2", "shape": "C1-O2-C3-C4 179°; O2-C3-C4-C5 -87°; C3-C4-C5-C6 -62°; C3-N9-C10-C11 138°; N9-C10-C11-Cl12 177°", "relative_energy_kj_per_mol": 1.5}
{"conformer": "3", "shape": "C1-O2-C3-C4 180°; O2-C3-C4-C5 -78°; C3-C4-C5-C6 -177°; C3-N9-C10-C11 -180°; N9-C10-C11-Cl12 -179°", "relative_energy_kj_per_mol": 2.9}
{"conformer": "4", "shape": "C1-O2-C3-C4 -180°; O2-C3-C4-C5 81°; C3-C4-C5-C6 -62°; C3-N9-C10-C11 147°; N9-C10-C11-Cl12 67°", "relative_energy_kj_per_mol": 8.6}

CO/C(CC(C)(C)C)=N\CCCl:

{"conformer": "1", "shape": "C1-O2-C3-C4 23°; O2-C3-C4-C5 92°; C3-C4-C5-C6 -57°; C3-N9-C10-C11 -115°; N9-C10-C11-Cl12 68°", "relative_energy_kj_per_mol": 0.0}
{"conformer": "2", "shape": "C1-O2-C3-C4 -24°; O2-C3-C4-C5 -90°; C3-C4-C5-C6 179°; C3-N9-C10-C11 -172°; N9-C10-C11-Cl12 -179°", "relative_energy_kj_per_mol": 0.1}
{"conformer": "3", "shape": "C1-O2-C3-C4 -36°; O2-C3-C4-C5 -85°; C3-C4-C5-C6 -180°; C3-N9-C10-C11 -111°; N9-C10-C11-Cl12 68°", "relative_energy_kj_per_mol": 1.1}
{"conformer": "4", "shape": "C1-O2-C3-C4 -17°; O2-C3-C4-C5 -95°; C3-C4-C5-C6 -63°; C3-N9-C10-C11 169°; N9-C10-C11-Cl12 -68°", "relative_energy_kj_per_mol": 1.3}
{"conformer": "5", "shape": "C1-O2-C3-C4 -26°; O2-C3-C4-C5 -90°; C3-C4-C5-C6 179°; C3-N9-C10-C11 84°; N9-C10-C11-Cl12 176°", "relative_energy_kj_per_mol": 1.6}